## Proton affinities of C#CCOCC(C)C, computed (isolated molecules, 298.15 K, ±1.9 kJ/mol)

ion formed: atom | proton affinity (kJ/mol)
- C#CC[OH+]CC(C)C: O | 818.7